Computed bond dissociation enthalpy by substituent (isolated molecules, 298.15 K, from a machine-learned potential, ±2 kJ/mol)

substituent,molecule,product,bond dissociation enthalpy (kJ/mol)
cyclopropyl,CC(C)(C)COCC1CC1,[CH2]C(C)(C)C + [O]CC1CC1,362.3
ethyl,CCCOCC(C)(C)C,CCC[O] + [CH2]C(C)(C)C,364.7
chloro,CC(C)(C)COCCl,[CH2]C(C)(C)C + [O]CCl,366.4
bromo,CC(C)(C)COCBr,[CH2]C(C)(C)C + [O]CBr,368.0
methoxycarbonyl,COC(=O)COCC(C)(C)C,COC(=O)C[O] + [CH2]C(C)(C)C,372.1

substituent,molecule,product,bond dissociation enthalpy (kJ/mol)
H,C=CC(C)(O)C#N,C=C[C](C)C#N + [OH],310.5
nitro,C=CC(O)(C#N)C[N+](=O)[O-],C=C[C](C#N)C[N+](=O)[O-] + [OH],315.1
fluoro,C=CC(O)(C#N)CF,C=C[C](C#N)CF + [OH],316.0
acetyl,C=CC(O)(C#N)CC(C)=O,C=C[C](C#N)CC(C)=O + [OH],317.3
phenyl,C=CC(O)(C#N)Cc1ccccc1,C=C[C](C#N)Cc1ccccc1 + [OH],317.7

substituent,molecule,product,bond dissociation enthalpy (kJ/mol)
cyanomethyl,N#CCNC(CF)C(=O)O,N#CCNC([C]=O)CF + [OH],451.3
H,NC(CF)C(=O)O,NC([C]=O)CF + [OH],454.9
phenyl,O=C(O)C(CF)Nc1ccccc1,O=[C]C(CF)Nc1ccccc1 + [OH],455.0
2-hydroxyethyl,O=C(O)C(CF)NCCO,O=[C]C(CF)NCCO + [OH],458.7
nitro,O=C(O)C(CF)N[N+](=O)[O-],O=[C]C(CF)N[N+](=O)[O-] + [OH],461.4